## Tautomeric equilibria (calculated, gas phase, 298.15 K, ±3 kJ/mol)

tautomer A: tautomer B, ΔH (A to B) (kJ/mol), ΔG (A to B) (kJ/mol), B at equilibrium (%)
OCc1cccc(N=C(O)CC2CC2)c1: O=C(CC1CC1)Nc1cccc(CO)c1, -47, -48, >99
OCc1cccc(NC(O)=CC2CC2)c1: O=C(CC1CC1)Nc1cccc(CO)c1, -97, -98, >99
OC(CC1CC1)=Nc1cccc(F)c1: O=C(CC1CC1)Nc1cccc(F)c1, -46, -46, >99
OC(=CC1CC1)Nc1cccc(F)c1: O=C(CC1CC1)Nc1cccc(F)c1, -96, -96, >99
OCC=C(O)Nc1cccc(-c2ccccc2)c1: O=C(CCO)Nc1cccc(-c2ccccc2)c1, -93, -94, >99
OCCC(O)=Nc1cccc(-c2ccccc2)c1: O=C(CCO)Nc1cccc(-c2ccccc2)c1, -44, -45, >99
OCC=C(O)Nc1cccc(Br)c1: O=C(CCO)Nc1cccc(Br)c1, -95, -96, >99
OCCC(O)=Nc1cccc(Br)c1: O=C(CCO)Nc1cccc(Br)c1, -44, -44, >99
O=C(O)c1cccc(NC(O)=CCO)c1: O=C(CCO)Nc1cccc(C(=O)O)c1, -96, -97, >99
O=C(O)c1cccc(N=C(O)CCO)c1: O=C(CCO)Nc1cccc(C(=O)O)c1, -45, -46, >99
OCC=C(O)Nc1cccc(C(F)(F)F)c1: O=C(CCO)Nc1cccc(C(F)(F)F)c1, -96, -95, >99
OCCC(O)=Nc1cccc(C(F)(F)F)c1: O=C(CCO)Nc1cccc(C(F)(F)F)c1, -45, -46, >99
OCC=C(O)Nc1cccc(C2CC2)c1: O=C(CCO)Nc1cccc(C2CC2)c1, -97, -96, >99
OCCC(O)=Nc1cccc(C2CC2)c1: O=C(CCO)Nc1cccc(C2CC2)c1, -42, -43, >99
OCCC(O)=Nc1cccc(F)c1: O=C(CCO)Nc1cccc(F)c1, -44, -45, >99
OCC=C(O)Nc1cccc(F)c1: O=C(CCO)Nc1cccc(F)c1, -92, -93, >99